Electron affinities of radicals (computed, isolated molecules, 298.15 K, from a machine-learned potential, ±1.9 kJ/mol)

| radical | anion | electron affinity (kJ/mol) |
| --- | --- | --- |
| CC(=O)CC=NC[NH] | CC(=O)CC=NC[NH-] | 132.2 |
| [CH2]C(=O)CC=NCF | [CH2-]C(=O)CC=NCF | 210.8 |
| [CH2]C(=O)CC=NCN | [CH2-]C(=O)CC=NCN | 221.5 |
| [CH2]C(=O)CC=NCCl | [CH2-]C(=O)CC=NCCl | 224.3 |
| CC(=O)[CH]C=NCN | CC(=O)[CH-]C=NCN | 232.8 |
| CC(=O)CC=NCC[O] | CC(=O)CC=NCC[O-] | 245.7 |
| CC(=O)[CH]C=NCF | CC(=O)[CH-]C=NCF | 246.4 |
| [CH2]C(=O)CC=NCCO | [CH2-]C(=O)CC=NCCO | 247.1 |
| CC(=O)[CH]C=NCCO | CC(=O)[CH-]C=NCCO | 251.4 |